Enthalpies of isomers, computed (gas phase, 298.15 K)

**C11H12N2O4 (±0.7 kcal/mol)**

isomer: ΔH relative to the lowest isomer listed (kcal/mol)
- CC(=O)NCNC(=O)c1cccc(C(=O)O)c1: 0.0
- CC(=O)O[C@H](NC(=O)c1ccccc1)C(N)=O: 4.8
- COC(=O)c1cc(NC(C)=O)cc(C(N)=O)c1: 6.8
- C/N=C(/CC(=O)O)Cc1ccc([N+](=O)[O-])cc1: 99.0
- C/N=C(/Cc1ccc([N+](=O)[O-])cc1)OC(C)=O: 101.3
- N#CCC[C@H](O)[C@@H](O)c1ccc([N+](=O)[O-])cc1: 106.1
- O=C1N[C@H](c2ccc([N+](=O)[O-])cc2)[C@H]1CCO: 107.3
- C=C[C@H](OC(=O)C[N+](=O)[O-])c1ccc(N)cc1: 110.1

**C9H10O2 (±0.2 kcal/mol)**

- O=C(O)C[C@H]1[C@H]2C=CC=C[C@H]21: 0.0
- O=C(O)C[C@@H]1[C@H]2C=CC=C[C@H]21: 0.7

**C8H15NO (±0.2 kcal/mol)**

- COC[C@H]1C=CCC[C@@H]1N: 0.0
- COC[C@H]1C=CCC[C@H]1N: 0.8

**C13H24BrN (±0.7 kcal/mol)**

- Br[C@H]1CC[C@@H](CCC[C@H]2CCCCN2)C1: 0.0
- C[C@H]1C[C@@H](N)C[C@@H](/C=C/C(C)(C)C)[C@@H]1Br: 0.2